## Computed conformers of CC(C)(C)[C@H](Cl)C[N+](=O)[O-] (isolated molecules, atoms numbered as in the SMILES, hydrogens last, machine-learned potential, ±0.004 eV)

| conformer | shape | relative energy (eV) |
| --- | --- | --- |
| 1 | C1-C2-C5-Cl6 -174°; C2-C5-C7-N8 -171°; C5-C7-N8-O9 -133° | 0.000 |
| 2 | C1-C2-C5-Cl6 60°; C2-C5-C7-N8 -78°; C5-C7-N8-O9 -46° | 0.023 |
| 3 | C1-C2-C5-Cl6 56°; C2-C5-C7-N8 57°; C5-C7-N8-O9 -104° | 0.130 |